Geometry and vibrations (computed, gas phase, Å, at the energy minimum):

**CC(C)(CCN)C(F)(F)F, C6H12F3N**

22
CC(C)(CCN)C(F)(F)F
C -1.249 1.069 -0.760
C 0.089 0.741 -0.097
C 0.083 1.199 1.361
C 0.425 -0.755 -0.218
C -0.573 -1.701 0.447
N -0.232 -3.114 0.322
C 1.180 1.514 -0.827
F 2.395 1.282 -0.307
F 1.246 1.191 -2.127
F 0.985 2.839 -0.771
H -1.286 0.697 -1.783
H -1.419 2.144 -0.776
H -2.060 0.611 -0.198
H -0.729 0.713 1.898
H -0.071 2.275 1.427
H 1.020 0.953 1.857
H 1.411 -0.933 0.218
H 0.493 -1.017 -1.276
H -0.656 -1.478 1.511
H -1.566 -1.565 0.021
H 0.676 -3.292 0.731
H -0.162 -3.371 -0.654

Frequencies (harmonic, cm-1): 40, 81, 102, 136, 221, 250, 262, 265, 283, 320, 341, 343, 346, 445, 474, 586, 586, 646, 765, 768, 850, 882, 956, 969, 1005, 1039, 1065, 1101, 1110, 1161, 1196, 1198, 1274, 1276, 1311, 1353, 1368, 1398, 1412, 1413, 1431, 1490, 1496, 1506, 1513, 1519, 1528, 1666, 3030, 3050, 3052, 3058, 3074, 3106, 3131, 3133, 3135, 3138, 3498, 3583
Zero-point energy: 483 kJ/mol
Entropy at 298.15 K (vibrations below 60 cm^-1 counted as 60): 433.3 J/(mol K)
Rotational constants (GHz): 2.108, 0.800, 0.758

**CS(=O)(=O)[C@]12CC[C@H](C(=O)c3cccnc3)N(C=O)[C@@H]1CCN2, C15H19N3O4S**

42
CS(=O)(=O)[C@]12CC[C@H](C(=O)c3cccnc3)N(C=O)[C@@H]1CCN2
C 0.350 1.582 2.905
S -0.331 -0.038 3.119
O -1.754 0.085 2.940
O 0.176 -0.526 4.376
C 0.324 -1.272 1.882
C 1.797 -1.009 1.582
C 2.010 0.126 0.565
C 1.063 0.048 -0.632
C 1.253 1.228 -1.588
O 2.120 2.047 -1.379
C 0.447 1.259 -2.840
C 0.374 2.449 -3.561
C -0.364 2.470 -4.730
C -0.996 1.299 -5.141
N -0.931 0.147 -4.472
C -0.222 0.144 -3.340
N -0.331 -0.145 -0.214
C -1.183 0.907 -0.085
O -0.902 2.048 -0.408
C -0.451 -1.360 0.567
C -1.792 -1.989 0.927
C -1.406 -2.876 2.135
N 0.014 -2.560 2.437
H 1.422 1.558 3.071
H -0.137 2.152 3.694
H 0.087 1.992 1.934
H 2.357 -0.810 2.498
H 2.178 -1.948 1.175
H 3.033 0.085 0.195
H 1.900 1.108 1.016
H 1.314 -0.846 -1.216
H 0.886 3.323 -3.186
H -0.458 3.371 -5.317
H -1.583 1.285 -6.050
H -0.189 -0.803 -2.816
H -2.158 0.628 0.323
H 0.103 -2.120 0.008
H -2.185 -2.569 0.096
H -2.528 -1.254 1.229
H -2.057 -2.659 2.981
H -1.483 -3.936 1.899
H 0.232 -2.619 3.423

Frequencies (harmonic, cm-1): 34, 44, 48, 63, 82, 104, 136, 153, 174, 186, 202, 214, 225, 243, 259, 280, 293, 306, 308, 327, 358, 365, 387, 401, 438, 446, 458, 472, 490, 527, 564, 576, 592, 625, 635, 656, 704, 718, 764, 778, 799, 821, 849, 854, 870, 881, 912, 939, 946, 966, 979, 985, 988, 1013, 1022, 1026, 1044, 1052, 1055, 1064, 1087, 1121, 1128, 1132, 1162, 1175, 1194, 1212, 1224, 1228, 1248, 1262, 1266, 1274, 1280, 1299, 1332, 1336, 1346, 1353, 1356, 1365, 1367, 1373, 1388, 1399, 1435, 1451, 1456, 1464, 1466, 1489, 1497, 1503, 1506, 1517, 1536, 1618, 1638, 1723, 1754, 2996, 3016, 3041, 3057, 3058, 3075, 3087, 3090, 3095, 3105, 3151, 3159, 3171, 3172, 3177, 3186, 3203, 3217, 3544
Zero-point energy: 893 kJ/mol
Entropy at 298.15 K (vibrations below 60 cm^-1 counted as 60): 607.5 J/(mol K)
Rotational constants (GHz): 0.555, 0.160, 0.149

**CS(=O)(=O)[C@]12CC[C@@H](C(=O)c3cccnc3)N(C=O)[C@H]1CCN2, C15H19N3O4S**

42
CS(=O)(=O)[C@]12CC[C@@H](C(=O)c3cccnc3)N(C=O)[C@H]1CCN2
C 0.075 4.612 1.320
S -0.923 3.168 1.143
O -1.505 2.869 2.422
O -1.786 3.327 0.003
C 0.250 1.844 0.757
C 0.954 2.108 -0.569
C 1.591 0.821 -1.082
C 0.524 -0.239 -1.395
C 1.062 -1.655 -1.150
O 2.233 -1.824 -0.876
C 0.143 -2.822 -1.247
C 0.497 -3.994 -0.580
C -0.339 -5.092 -0.675
C -1.490 -4.982 -1.452
N -1.834 -3.878 -2.117
C -1.029 -2.818 -2.006
N -0.710 0.026 -0.663
C -1.835 0.339 -1.383
O -1.936 0.208 -2.585
C -0.601 0.526 0.693
C 0.092 -0.397 1.700
C 0.682 0.594 2.700
N 1.161 1.723 1.884
H 0.835 4.411 2.069
H 0.507 4.872 0.358
H -0.604 5.393 1.654
H 1.719 2.874 -0.427
H 0.230 2.490 -1.290
H 2.176 1.020 -1.978
H 2.291 0.419 -0.350
H 0.237 -0.185 -2.449
H 1.412 -4.021 -0.005
H -0.112 -6.018 -0.167
H -2.167 -5.821 -1.546
H -1.331 -1.939 -2.561
H -2.653 0.704 -0.752
H -1.615 0.726 1.039
H 0.899 -0.953 1.223
H -0.605 -1.108 2.140
H 1.500 0.185 3.286
H -0.086 0.962 3.378
H 2.090 1.524 1.536

Frequencies (harmonic, cm-1): 20, 44, 48, 62, 77, 107, 122, 141, 166, 169, 188, 196, 213, 226, 266, 273, 281, 310, 330, 341, 362, 368, 398, 406, 413, 447, 475, 484, 513, 528, 554, 578, 604, 622, 636, 712, 725, 733, 744, 754, 778, 817, 849, 864, 880, 901, 937, 960, 964, 970, 974, 993, 1000, 1002, 1019, 1024, 1028, 1043, 1054, 1070, 1078, 1093, 1108, 1130, 1149, 1172, 1182, 1214, 1219, 1225, 1241, 1250, 1269, 1284, 1292, 1310, 1323, 1336, 1340, 1344, 1354, 1364, 1373, 1378, 1380, 1390, 1440, 1447, 1450, 1457, 1464, 1471, 1495, 1500, 1509, 1515, 1520, 1616, 1637, 1732, 1740, 3041, 3049, 3051, 3064, 3065, 3071, 3079, 3082, 3102, 3114, 3125, 3140, 3169, 3175, 3185, 3187, 3198, 3212, 3525
Zero-point energy: 892 kJ/mol
Entropy at 298.15 K (vibrations below 60 cm^-1 counted as 60): 611.4 J/(mol K)
Rotational constants (GHz): 0.531, 0.158, 0.148

**CS(=O)(=O)[C@]12CC[C@@H](C(=O)c3cccnc3)N(C=O)[C@@H]1CCN2, C15H19N3O4S**

42
CS(=O)(=O)[C@]12CC[C@@H](C(=O)c3cccnc3)N(C=O)[C@@H]1CCN2
C -1.555 0.423 3.354
S -1.250 -1.210 2.742
O -2.447 -1.615 2.050
O -0.795 -1.987 3.866
C 0.175 -1.282 1.549
C 1.321 -0.378 1.993
C 1.086 1.103 1.645
C 0.478 1.360 0.260
C 1.531 1.276 -0.851
O 2.686 1.004 -0.592
C 1.104 1.516 -2.257
C 1.947 1.102 -3.289
C 1.563 1.342 -4.596
C 0.356 1.999 -4.822
N -0.457 2.417 -3.851
C -0.083 2.170 -2.592
N -0.601 0.421 -0.044
C -1.892 0.842 -0.104
O -2.229 2.009 -0.007
C -0.182 -0.955 0.102
C -1.016 -2.131 -0.392
C -0.447 -3.296 0.451
N 0.489 -2.677 1.423
H -0.708 0.763 3.942
H -1.799 1.103 2.542
H -2.423 0.285 3.997
H 1.520 -0.487 3.060
H 2.200 -0.742 1.460
H 2.043 1.621 1.695
H 0.435 1.573 2.376
H 0.033 2.356 0.237
H 2.876 0.605 -3.046
H 2.178 1.034 -5.428
H 0.027 2.202 -5.833
H -0.764 2.523 -1.827
H -2.606 0.028 -0.260
H 0.784 -1.034 -0.409
H -2.072 -2.009 -0.185
H -0.875 -2.285 -1.459
H -1.258 -3.826 0.951
H 0.107 -4.004 -0.162
H 0.520 -3.155 2.314

Frequencies (harmonic, cm-1): 19, 46, 48, 66, 83, 96, 119, 138, 151, 165, 203, 210, 232, 245, 276, 291, 298, 306, 310, 332, 358, 377, 393, 407, 428, 444, 470, 480, 492, 536, 567, 578, 597, 626, 630, 669, 718, 727, 749, 770, 797, 825, 838, 853, 869, 886, 907, 948, 950, 973, 975, 981, 1002, 1014, 1018, 1022, 1042, 1054, 1059, 1064, 1099, 1101, 1122, 1130, 1158, 1176, 1196, 1214, 1219, 1229, 1247, 1264, 1269, 1273, 1283, 1307, 1318, 1339, 1343, 1351, 1365, 1370, 1375, 1383, 1391, 1394, 1441, 1451, 1455, 1463, 1466, 1489, 1495, 1502, 1505, 1520, 1536, 1616, 1636, 1721, 1738, 3012, 3053, 3058, 3058, 3071, 3078, 3093, 3093, 3103, 3104, 3143, 3159, 3172, 3175, 3177, 3186, 3199, 3213, 3549
Zero-point energy: 893 kJ/mol
Entropy at 298.15 K (vibrations below 60 cm^-1 counted as 60): 609.6 J/(mol K)
Rotational constants (GHz): 0.514, 0.166, 0.161

**O=C(Cc1ccc(Cl)cc1)CC(F)(F)F, C10H8ClF3O**

23
O=C(Cc1ccc(Cl)cc1)CC(F)(F)F
O 1.107 1.088 -2.583
C 1.099 0.829 -1.403
C 0.132 1.496 -0.445
C -0.877 0.492 0.059
C -1.836 -0.022 -0.814
C -2.758 -0.968 -0.385
C -2.713 -1.406 0.932
Cl -3.855 -2.587 1.474
C -1.768 -0.911 1.819
C -0.852 0.036 1.375
C 2.030 -0.249 -0.859
C 3.044 0.266 0.128
F 3.972 -0.659 0.385
F 2.490 0.602 1.304
F 3.674 1.353 -0.329
H 0.678 1.924 0.394
H -0.356 2.297 -0.996
H -1.865 0.323 -1.840
H -3.504 -1.362 -1.059
H -1.752 -1.262 2.840
H -0.112 0.423 2.063
H 1.453 -1.027 -0.360
H 2.570 -0.676 -1.700

Frequencies (harmonic, cm-1): 20, 21, 39, 57, 86, 128, 150, 238, 282, 329, 348, 370, 381, 415, 420, 494, 505, 541, 552, 603, 642, 662, 702, 741, 793, 842, 845, 847, 875, 950, 965, 973, 986, 1037, 1090, 1121, 1122, 1152, 1196, 1200, 1222, 1251, 1286, 1306, 1310, 1325, 1344, 1377, 1440, 1468, 1482, 1532, 1621, 1646, 1774, 3076, 3081, 3136, 3155, 3180, 3189, 3214, 3215
Zero-point energy: 427 kJ/mol
Entropy at 298.15 K (vibrations below 60 cm^-1 counted as 60): 495.4 J/(mol K)
Rotational constants (GHz): 1.081, 0.243, 0.218